Computed geometry (gas phase, Å, at the energy minimum)

41
C14H18F3NO4S
N -1.99 -0.47 2.00
C -2.06 1.13 -2.44
C -0.65 -0.65 2.54
F -3.65 3.34 -4.53
F -2.69 1.51 -5.10
H -2.48 -2.44 1.70
H -0.56 -0.01 3.42
H 0.40 -1.00 0.72
C 0.51 -0.36 1.60
H 2.94 -3.35 -0.13
H 0.20 -1.24 -1.86
H -0.20 0.83 -3.46
C -2.51 -1.49 1.18
H 3.94 -0.71 1.84
O -2.53 2.29 -3.02
H -0.40 1.35 0.64
C -3.32 2.14 -4.11
O -1.78 -1.79 -0.06
O 2.90 -1.26 -1.00
H 1.83 -1.74 2.63
H 1.99 -0.06 3.14
C 3.04 0.94 0.78
C 3.01 -0.50 1.30
C 1.84 -0.71 2.27
C 1.70 1.37 0.19
F -4.42 1.45 -3.84
C 2.95 -1.51 0.18
H 3.83 1.05 0.04
H -0.59 -1.68 2.89
H -2.15 0.45 1.63
H -3.54 -1.25 0.90
C -0.68 -0.61 -1.84
O 2.98 -2.77 0.65
H 3.28 1.59 1.63
S -2.96 0.39 -1.16
H 1.73 2.43 -0.06
C -1.70 -0.80 -0.96
C -0.89 0.50 -2.70
C 0.54 1.09 1.14
H 0.62 1.74 2.02
H 1.53 0.82 -0.74
SMILES: O=C(O)[C@H]1CCC[C@H](CNCOc2ccc(OC(F)(F)F)s2)C1